# Enthalpies of isomers (computed, isolated molecules, 298.15 K, from a machine-learned potential, ±0.2 kcal/mol)

## C15H13NO

isomer: ΔH relative to the lowest isomer listed (kcal/mol)
C=C/C=C(\CC=C)C(=O)c1ccc(C#N)cc1: 0.0
C=C/C=C(/CC=C)C(=O)c1ccc(C#N)cc1: 1.3

## CH7NSi

C[SiH2]N: 0.0
NC[SiH3]: 34.8